Relaxed molecules, calculated positions (Å). Atoms in the order of the SMILES, hydrogens last

O[C@@H](/C=C\c1ccc(F)cc1)C1CC1

Bonds of each atom but hydrogen, with their lengths:
O1: C2 1.432, H15 0.962
C2: O1 1.432, C3 1.498, C12 1.501, H16 1.096
C3: C2 1.498, C4 1.338, H17 1.083
C4: C3 1.338, C5 1.471, H18 1.084
C5: C4 1.471, C6 1.400, C11 1.399
C6: C5 1.400, C7 1.389, H19 1.081
C7: C6 1.389, C8 1.383, H20 1.080
C8: C7 1.383, F9 1.344, C10 1.383
F9: C8 1.344
C10: C8 1.383, C11 1.388, H21 1.080
C11: C5 1.399, C10 1.388, H22 1.083
C12: C2 1.501, C13 1.506, C14 1.498, H23 1.082
C13: C12 1.506, C14 1.505, H24 1.079, H25 1.081
C14: C12 1.498, C13 1.505, H26 1.079, H27 1.080

Double bond: C3=C4
Aromatic bonds: C5:C6, C5:C11, C6:C7, C7:C8, C8:C10, C10:C11

Angles: O1–C2–C3 108°, O1–C2–C12 111°, C3–C2–C12 112°, C2–C3–C4 126°, C3–C4–C5 127°, C4–C5–C6 122°, C4–C5–C11 119°, C6–C5–C11 118°, C5–C6–C7 121°, C6–C7–C8 119°, C7–C8–F9 119°, C7–C8–C10 122°, F9–C8–C10 119°, C8–C10–C11 118°, C5–C11–C10 121°, C2–C12–C13 118°, C2–C12–C14 119°, C13–C12–C14 60°, C12–C13–C14 60°, C12–C14–C13 60°

27
O[C@@H](/C=C\c1ccc(F)cc1)C1CC1
O 0.580 0.970 -2.208
C -0.235 0.022 -1.509
C -1.350 0.776 -0.852
C -1.368 1.200 0.417
C -0.283 1.093 1.405
C 1.064 1.248 1.056
C 2.064 1.149 2.015
C 1.705 0.901 3.327
F 2.669 0.806 4.258
C 0.386 0.761 3.717
C -0.602 0.868 2.748
C -0.757 -1.027 -2.447
C 0.150 -2.176 -2.802
C -1.041 -2.396 -1.909
H 1.120 0.471 -2.828
H 0.366 -0.476 -0.739
H -2.222 0.959 -1.468
H -2.277 1.668 0.778
H 1.325 1.476 0.032
H 3.106 1.275 1.760
H 0.149 0.581 4.755
H -1.641 0.768 3.035
H -1.409 -0.656 -3.227
H 0.110 -2.566 -3.807
H 1.126 -2.200 -2.339
H -1.884 -2.935 -2.312
H -0.853 -2.562 -0.859

C=C(S)/C=C\c1ccc(Cl)cc1

Bonds of each atom but hydrogen, with their lengths:
C1: C2 1.337, H13 1.080, H14 1.080
C2: C1 1.337, S3 1.770, C4 1.472
S3: C2 1.770, H15 1.338
C4: C2 1.472, C5 1.341, H16 1.084
C5: C4 1.341, C6 1.472, H17 1.084
C6: C5 1.472, C7 1.397, C12 1.399
C7: C6 1.397, C8 1.390, H18 1.083
C8: C7 1.390, C9 1.388, H19 1.079
C9: C8 1.388, Cl10 1.730, C11 1.390
Cl10: C9 1.730
C11: C9 1.390, C12 1.387, H20 1.079
C12: C6 1.399, C11 1.387, H21 1.080

Double bonds: C1=C2, C4=C5
Aromatic bonds: C6:C7, C6:C12, C7:C8, C8:C9, C9:C11, C11:C12

Angles: C1–C2–S3 120°, C1–C2–C4 124°, S3–C2–C4 116°, C2–C4–C5 127°, C4–C5–C6 128°, C5–C6–C7 119°, C5–C6–C12 123°, C7–C6–C12 118°, C6–C7–C8 121°, C7–C8–C9 119°, C8–C9–Cl10 119°, C8–C9–C11 121°, Cl10–C9–C11 120°, C9–C11–C12 119°, C6–C12–C11 121°

21
C=C(S)/C=C\c1ccc(Cl)cc1
C -0.136 1.946 -1.848
C -1.144 1.984 -0.971
S -1.575 3.517 -0.198
C -2.013 0.834 -0.674
C -1.628 -0.354 -0.185
C -0.284 -0.775 0.242
C 0.083 -2.113 0.081
C 1.330 -2.575 0.484
C 2.215 -1.686 1.077
Cl 3.765 -2.250 1.599
C 1.869 -0.354 1.273
C 0.625 0.094 0.855
H 0.483 2.811 -2.036
H 0.072 1.035 -2.390
H -2.113 2.981 0.903
H -3.068 0.985 -0.874
H -2.396 -1.113 -0.090
H -0.617 -2.803 -0.373
H 1.610 -3.608 0.350
H 2.566 0.315 1.753
H 0.356 1.127 1.019

C=CN[C@@H](F)C=C

Bonds of each atom but hydrogen, with their lengths:
C1: C2 1.334, H8 1.077, H9 1.081
C2: C1 1.334, N3 1.394, H10 1.083
N3: C2 1.394, C4 1.411, H11 1.009
C4: N3 1.411, F5 1.402, C6 1.496, H12 1.092
F5: C4 1.402
C6: C4 1.496, C7 1.329, H13 1.082
C7: C6 1.329, H14 1.080, H15 1.080

Double bonds: C1=C2, C6=C7

Angles: C1–C2–N3 126°, C2–N3–C4 119°, N3–C4–F5 112°, N3–C4–C6 111°, F5–C4–C6 109°, C4–C6–C7 124°

15
C=CN[C@@H](F)C=C
C -2.468 0.162 -1.660
C -1.725 0.467 -0.595
N -0.341 0.326 -0.506
C 0.240 0.124 0.764
F -0.099 -1.128 1.296
C 1.730 0.243 0.694
C 2.569 -0.732 1.028
H -3.526 0.362 -1.653
H -2.037 -0.279 -2.548
H -2.175 0.899 0.290
H 0.082 -0.221 -1.241
H -0.183 0.854 1.457
H 2.092 1.199 0.340
H 3.637 -0.591 0.950
H 2.203 -1.683 1.386

C=C[C@@H](Cl)C[C@H](C=C)C1CC1

Bonds of each atom but hydrogen, with their lengths:
C1: C2 1.332, H12 1.079, H13 1.082
C2: C1 1.332, C3 1.490, H14 1.084
C3: C2 1.490, Cl4 1.809, C5 1.521, H15 1.087
Cl4: C3 1.809
C5: C3 1.521, C6 1.525, H16 1.091, H17 1.094
C6: C5 1.525, C7 1.504, C9 1.513, H18 1.095
C7: C6 1.504, C8 1.333, H19 1.085
C8: C7 1.333, H20 1.080, H21 1.083
C9: C6 1.513, C10 1.500, C11 1.500, H22 1.083
C10: C9 1.500, C11 1.506, H23 1.078, H24 1.081
C11: C9 1.500, C10 1.506, H25 1.081, H26 1.079

Double bonds: C1=C2, C7=C8

Angles: C1–C2–C3 123°, C2–C3–Cl4 108°, C2–C3–C5 112°, Cl4–C3–C5 109°, C3–C5–C6 115°, C5–C6–C7 115°, C5–C6–C9 110°, C7–C6–C9 109°, C6–C7–C8 127°, C6–C9–C10 119°, C6–C9–C11 119°, C10–C9–C11 60°, C9–C10–C11 60°, C9–C11–C10 60°

26
C=C[C@@H](Cl)C[C@H](C=C)C1CC1
C -2.593 2.898 -1.088
C -2.490 1.597 -0.824
C -1.524 1.041 0.165
Cl -2.461 0.193 1.460
C -0.549 0.062 -0.472
C 0.542 -0.454 0.460
C 1.556 0.580 0.867
C 1.729 1.790 0.335
C 1.255 -1.633 -0.166
C 0.624 -2.992 -0.088
C 1.858 -2.684 0.719
H -3.281 3.266 -1.834
H -1.992 3.626 -0.559
H -3.102 0.874 -1.351
H -0.999 1.843 0.678
H -1.115 -0.787 -0.858
H -0.097 0.559 -1.335
H 0.059 -0.824 1.371
H 2.233 0.261 1.653
H 2.520 2.438 0.682
H 1.098 2.173 -0.457
H 1.799 -1.402 -1.073
H 0.725 -3.653 -0.934
H -0.314 -3.069 0.444
H 1.736 -2.563 1.786
H 2.788 -3.140 0.417

COC(=O)CN(C)C(=O)CC(C)(C)C

Bonds of each atom but hydrogen, with their lengths:
C1: O2 1.432, H15 1.086, H16 1.087, H17 1.083
O2: C1 1.432, C3 1.336
C3: O2 1.336, O4 1.203, C5 1.517
O4: C3 1.203
C5: C3 1.517, N6 1.440, H18 1.091, H19 1.086
N6: C5 1.440, C7 1.450, C8 1.371
C7: N6 1.450, H20 1.090, H21 1.092, H22 1.083
C8: N6 1.371, O9 1.225, C10 1.512
O9: C8 1.225
C10: C8 1.512, C11 1.544, H23 1.091, H24 1.089
C11: C10 1.544, C12 1.527, C13 1.527, C14 1.527
C12: C11 1.527, H25 1.091, H26 1.092, H27 1.088
C13: C11 1.527, H28 1.091, H29 1.090, H30 1.092
C14: C11 1.527, H31 1.091, H32 1.091, H33 1.092

Double bonds: C3=O4, C8=O9

Angles: C1–O2–C3 114°, O2–C3–O4 124°, O2–C3–C5 111°, O4–C3–C5 125°, C3–C5–N6 112°, C5–N6–C7 116°, C5–N6–C8 115°, C7–N6–C8 126°, N6–C8–O9 120°, N6–C8–C10 120°, O9–C8–C10 120°, C8–C10–C11 114°, C10–C11–C12 111°, C10–C11–C13 111°, C10–C11–C14 107°, C12–C11–C13 109°, C12–C11–C14 109°, C13–C11–C14 109°

33
COC(=O)CN(C)C(=O)CC(C)(C)C
C 4.607 -0.765 0.447
O 3.526 -1.052 1.342
C 2.319 -1.055 0.769
O 2.122 -0.857 -0.401
C 1.244 -1.371 1.792
N -0.077 -1.119 1.276
C -0.688 -2.209 0.540
C -0.428 0.204 1.201
O 0.324 1.057 1.656
C -1.757 0.599 0.599
C -1.658 1.179 -0.829
C -0.799 2.441 -0.841
C -1.066 0.155 -1.794
C -3.075 1.534 -1.274
H 4.663 -1.520 -0.332
H 4.463 0.211 -0.010
H 5.501 -0.775 1.058
H 1.329 -2.424 2.063
H 1.426 -0.766 2.675
H -0.722 -3.094 1.176
H -0.119 -2.438 -0.363
H -1.701 -1.957 0.253
H -2.148 1.376 1.257
H -2.471 -0.223 0.603
H -0.789 2.866 -1.846
H -1.199 3.192 -0.157
H 0.225 2.232 -0.540
H -1.012 0.581 -2.797
H -1.685 -0.741 -1.849
H -0.056 -0.137 -1.500
H -3.521 2.272 -0.606
H -3.061 1.954 -2.281
H -3.717 0.651 -1.284

CC(=O)[C@@H]1C[C@@H]1N(C)C

Bonds of each atom but hydrogen, with their lengths:
C1: C2 1.504, H10 1.089, H11 1.091, H12 1.085
C2: C1 1.504, O3 1.216, C4 1.493
O3: C2 1.216
C4: C2 1.493, C5 1.512, C6 1.516, H13 1.081
C5: C4 1.512, C6 1.488, H14 1.079, H15 1.079
C6: C4 1.516, C5 1.488, N7 1.429, H16 1.091
N7: C6 1.429, C8 1.454, C9 1.455
C8: N7 1.454, H17 1.088, H18 1.100, H19 1.089
C9: N7 1.455, H20 1.088, H21 1.090, H22 1.100

Double bond: C2=O3

Angles: C1–C2–O3 121°, C1–C2–C4 120°, O3–C2–C4 119°, C2–C4–C5 123°, C2–C4–C6 121°, C5–C4–C6 59°, C4–C5–C6 61°, C4–C6–C5 60°, C4–C6–N7 120°, C5–C6–N7 119°, C6–N7–C8 110°, C6–N7–C9 111°, C8–N7–C9 111°

22
CC(=O)[C@@H]1C[C@@H]1N(C)C
C 0.298 -2.366 -0.453
C 0.164 -1.820 0.942
O 0.811 -2.276 1.865
C -0.800 -0.713 1.214
C -1.811 -0.234 0.197
C -0.659 0.641 0.547
N 0.370 0.844 -0.424
C -0.012 1.893 -1.355
C 1.631 1.165 0.227
H 0.484 -1.553 -1.154
H -0.633 -2.853 -0.745
H 1.108 -3.088 -0.474
H -1.084 -0.676 2.256
H -2.795 0.027 0.554
H -1.775 -0.698 -0.777
H -0.864 1.487 1.205
H -0.939 1.619 -1.854
H -0.159 2.860 -0.852
H 0.767 2.012 -2.106
H 2.411 1.276 -0.524
H 1.911 0.358 0.904
H 1.572 2.098 0.806

N=C/C=C/CF

Bonds of each atom but hydrogen, with their lengths:
N1: C2 1.276, H7 1.017
C2: N1 1.276, C3 1.458, H8 1.094
C3: C2 1.458, C4 1.336, H9 1.081
C4: C3 1.336, C5 1.487, H10 1.086
C5: C4 1.487, F6 1.380, H11 1.092, H12 1.092
F6: C5 1.380

Double bonds: N1=C2, C3=C4

Angles: N1–C2–C3 121°, C2–C3–C4 122°, C3–C4–C5 125°, C4–C5–F6 111°

12
N=C/C=C/CF
N -0.723 -1.371 2.370
C -0.930 -0.870 1.215
C 0.141 -0.198 0.489
C -0.061 0.334 -0.720
C 0.978 1.034 -1.521
F 2.188 1.063 -0.859
H -1.573 -1.799 2.729
H -1.900 -0.913 0.710
H 1.107 -0.146 0.971
H -1.041 0.270 -1.183
H 0.682 2.066 -1.722
H 1.133 0.530 -2.477

C[C@@H](Br)c1cccs1

Bonds of each atom but hydrogen, with their lengths:
C1: C2 1.515, H9 1.087, H10 1.089, H11 1.091
C2: C1 1.515, Br3 1.977, C4 1.484, H12 1.086
Br3: C2 1.977
C4: C2 1.484, C5 1.369, S8 1.721
C5: C4 1.369, C6 1.421, H13 1.081
C6: C5 1.421, C7 1.365, H14 1.078
C7: C6 1.365, S8 1.711, H15 1.077
S8: C4 1.721, C7 1.711

Aromatic bonds: C4:C5, C4:S8, C5:C6, C6:C7, C7:S8

Angles: C1–C2–Br3 108°, C1–C2–C4 115°, Br3–C2–C4 110°, C2–C4–C5 127°, C2–C4–S8 122°, C5–C4–S8 111°, C4–C5–C6 113°, C5–C6–C7 112°, C6–C7–S8 112°, C4–S8–C7 92°

15
C[C@@H](Br)c1cccs1
C 0.549 -1.230 -1.904
C 0.135 -1.338 -0.451
Br 1.447 -2.482 0.487
C -0.003 -0.038 0.251
C -1.036 0.349 1.061
C -0.878 1.665 1.572
C 0.278 2.249 1.140
S 1.174 1.211 0.116
H 0.611 -2.216 -2.358
H 1.519 -0.744 -1.996
H -0.189 -0.633 -2.441
H -0.795 -1.889 -0.347
H -1.878 -0.292 1.281
H -1.585 2.153 2.224
H 0.652 3.233 1.367